# Reaction thermochemistry, computed (gas phase, 298.15 K, ±0.02 to 0.05 eV)

{"reaction": "CSc1cc(C(C)C)cc([N+](=O)[O-])n1 + O ⇌ CSc1cc(C(C)C)ccn1 + O[N+](=O)[O-]", "reaction_enthalpy_ev": 1.299, "delta_g_ev": 1.238}
{"reaction": "NC(=O)CC(=O)NCO ⇌ N#CCC(=O)NCO + O", "reaction_enthalpy_ev": 0.888, "delta_g_ev": 0.392}
{"reaction": "O=C(Nc1ccccn1)Nc1cc2ccccc2nc1[N+](=O)[O-] + O ⇌ O=C(Nc1cnc2ccccc2c1)Nc1ccccn1 + O[N+](=O)[O-]", "reaction_enthalpy_ev": 1.216, "delta_g_ev": 1.140}
{"reaction": "O=C(CS)OC(Cl)Oc1ccccc1 + Cl ⇌ O=C(CS)OCOc1ccccc1 + ClCl", "reaction_enthalpy_ev": 1.227, "delta_g_ev": 1.205}
{"reaction": "O=C(CCCl)Oc1ccccc1 + Cl ⇌ CCC(=O)Oc1ccccc1 + ClCl", "reaction_enthalpy_ev": 1.189, "delta_g_ev": 1.163}